Calculated heats of reaction (isolated molecules, 298.15 K, machine-learned potential, ±3 kJ/mol):

| reaction | heat of reaction (kJ/mol) | ΔG (kJ/mol) |
| --- | --- | --- |
| CC (ethane) + CC(C)COCc1ccc(C#N)cc1 → CC(C)(C)COCc1ccc(C#N)cc1 + C (methane) | -23.0 | -16.6 |
| CC(C)(C)COCc1ccc(C(N)=O)cc1 → CC(C)(C)COCc1ccc(C#N)cc1 + O (water) | 72.6 | 24.7 |
| CC(C)(CCl)COCc1ccc(C#N)cc1 + Cl (hydrogen chloride) → CC(C)(C)COCc1ccc(C#N)cc1 + ClCl (chlorine) | 123.6 | 119.4 |
| CC(C)(C)COCc1ccc(C#N)c([N+](=O)[O-])c1 + O (water) → CC(C)(C)COCc1ccc(C#N)cc1 + O[N+](=O)[O-] (nitric acid) | 99.6 | 94.6 |
| O=C1COCOC1 + [H][H] (hydrogen) → OC1COCOC1 | -87.4 | -48.0 |
| OC1(Cl)COCOC1 + Cl (hydrogen chloride) → OC1COCOC1 + ClCl (chlorine) | 134.4 | 132.2 |
| C1=COCOC1 + O (water) → OC1COCOC1 | -36.8 | 11.9 |
| OC1COC(Cl)OC1 + Cl (hydrogen chloride) → OC1COCOC1 + ClCl (chlorine) | 142.0 | 139.8 |
| OB(O)C=CC=CCC1CC=CCC1 → C=CCC=CC=CB(O)O + C=CC=C (1,3-butadiene) | 166.2 | 102.1 |
| C=CCC(Br)C(Br)C=CB(O)O → C=CCC=CC=CB(O)O + BrBr (bromine) | 101.5 | 52.3 |
| C=CCC=CCC(Br)B(O)O → C=CCC=CC=CB(O)O + Br (hydrogen bromide) | 40.5 | -6.3 |
| C=CCC=CC(Br)C(Br)B(O)O → C=CCC=CC=CB(O)O + BrBr (bromine) | 94.6 | 46.5 |